## Bonds broken and formed, computed (gas phase, 298.15 K, bond dissociation enthalpies in kJ/mol, machine-learned potential, ±2 kJ/mol)

Cc1ccc(Cl)cc1C(=O)O + ClCl → Cl + Cc1ccc(Cl)c(Cl)c1C(=O)O
Broken: H-C in Cc1ccc(Cl)cc1C(=O)O 481, Cl-Cl in ClCl 242
Formed: H-Cl in Cl 431, C-Cl in Cc1ccc(Cl)c(Cl)c1C(=O)O 387
ΔH = 723 - 818 = -95 kJ/mol